Computed reaction enthalpies from bond strengths (gas phase, 298.15 K, bond dissociation enthalpies in kJ/mol, from a machine-learned potential, ±2 kJ/mol)

CN(C)c1csc(CO)n1 + methane (C) -> Cc1csc(CO)n1 + dimethylamine (CNC): ΔH 15.3 kJ/mol
  broken: C-N in CN(C)c1csc(CO)n1 420.2, C-H in methane (C) 438.0
  formed: C-C in Cc1csc(CO)n1 450.3, N-H in dimethylamine (CNC) 392.6